Bond strengths (calculated, isolated molecules, 298.15 K, ±2 kJ/mol)

**O=[N+]([O-])c1ccc(Cl)cc1**

bond	radicals formed	bond dissociation enthalpy (kJ/mol)
C-N	O=[N+][O-] + Clc1cc[c]cc1	306.9
C-Cl	O=[N+]([O-])c1cc[c]cc1 + [Cl] (chlorine atom)	404.5
C-H	O=[N+]([O-])c1c[c]c(Cl)cc1 + [H] (hydrogen atom)	482.3
C-H	O=[N+]([O-])c1[c]cc(Cl)cc1 + [H] (hydrogen atom)	484.6

**COC(=O)C1CC(CO)CO1**

bond	radicals formed	bond dissociation enthalpy (kJ/mol)
C-H	COC(=O)[C]1CC(CO)CO1 + [H] (hydrogen atom)	352.6
C-C	COC(=O)C1C[CH]CO1 + [CH2]O	356.7
C-C	CO[C]=O + OCC1C[CH]OC1	363.0
C-O	[CH3] (methyl radical) + [O]C(=O)C1CC(CO)CO1	370.0
C-H	COC(=O)C1CC(CO)[CH]O1 + [H] (hydrogen atom)	386.9
C-H	COC(=O)C1CC([CH]O)CO1 + [H] (hydrogen atom)	390.9
C-O	[CH2]C1COC(C(=O)OC)C1 + [OH] (hydroxyl radical)	395.1
C-H	COC(=O)C1C[C](CO)CO1 + [H] (hydrogen atom)	411.7
C-H	COC(=O)C1[CH]C(CO)CO1 + [H] (hydrogen atom)	414.9
C-O	C[O] (methoxy radical) + O=[C]C1CC(CO)CO1	417.8
C-H	[CH2]OC(=O)C1CC(CO)CO1 + [H] (hydrogen atom)	418.3
O-H	COC(=O)C1CC(C[O])CO1 + [H] (hydrogen atom)	440.2

**O=C(O)CC1C=C1**

bond	radicals formed	bond dissociation enthalpy (kJ/mol)
C-C	[CH2]C(=O)O + [CH]1C=C1	362.6
C-C	O=[C]O + [CH2]C1C=C1	370.2
C-H	O=C(O)[CH]C1C=C1 + [H] (hydrogen atom)	374.5
C-H	O=C(O)C[C]1C=C1 + [H] (hydrogen atom)	418.3
C-H	O=C(O)CC1[C]=C1 + [H] (hydrogen atom)	453.3
C-O	O=[C]CC1C=C1 + [OH] (hydroxyl radical)	456.2
O-H	[O]C(=O)CC1C=C1 + [H] (hydrogen atom)	456.7

**CC(=O)c1cn[nH]c1**

bond	radicals formed	bond dissociation enthalpy (kJ/mol)
C-C	[CH3] (methyl radical) + O=[C]c1cn[nH]c1	357.6
C-H	[CH2]C(=O)c1cn[nH]c1 + [H] (hydrogen atom)	403.7
C-C	C[C]=O (acetyl radical) + [c]1cn[nH]c1	446.7
N-H	CC(=O)C1=C[N]N=C1 + [H] (hydrogen atom)	466.6
C-H	CC(=O)c1[c]n[nH]c1 + [H] (hydrogen atom)	491.0
C-H	CC(=O)c1[c][nH]nc1 + [H] (hydrogen atom)	501.9

**CCOc1cc(N(C(=O)c2ccnnn2)C(CCCN)=NO)c[nH]1**

bond	radicals formed	bond dissociation enthalpy (kJ/mol)
C-O	[CH2]C (ethyl radical) + NCCCC(=NO)N(C(=O)c1ccnnn1)c1c[nH]c([O])c1	206.4
N-O	CCOc1cc(N(C(=[N])CCCN)C(=O)c2ccnnn2)c[nH]1 + [OH] (hydroxyl radical)	267.3
C-N	CCOc1cc([N]C(CCCN)=NO)c[nH]1 + O=[C]c1ccnnn1	314.6
C-N	CCOc1cc([N]C(=O)c2ccnnn2)c[nH]1 + NCCC[C]=NO	327.8
C-C	[CH2]C(=NO)N(C(=O)c1ccnnn1)c1c[nH]c(OCC)c1 + [CH2]CN	332.5
N-H	CCOC1=CC(N(C(=O)c2ccnnn2)C(CCCN)=NO)=C[N]1 + [H] (hydrogen atom)	337.7
C-C	[CH2]CC(=NO)N(C(=O)c1ccnnn1)c1c[nH]c(OCC)c1 + [CH2]N	351.5
C-N	[CH2]CCC(=NO)N(C(=O)c1ccnnn1)c1c[nH]c(OCC)c1 + [NH2] (amino radical)	362.3
O-H	CCOc1cc(N(C(=O)c2ccnnn2)C(CCCN)=N[O])c[nH]1 + [H] (hydrogen atom)	362.7
C-H	CCOc1cc(N(C(=O)c2ccnnn2)C([CH]CCN)=NO)c[nH]1 + [H] (hydrogen atom)	370.8
C-C	[CH3] (methyl radical) + [CH2]Oc1cc(N(C(=O)c2ccnnn2)C(CCCN)=NO)c[nH]1	379.6
C-H	CCOc1cc(N(C(=O)c2ccnnn2)C(CC[CH]N)=NO)c[nH]1 + [H] (hydrogen atom)	384.7
C-N	CCOc1c[c]c[nH]1 + NCCCC([N]C(=O)c1ccnnn1)=NO	399.9
C-C	CCOc1cc(N([C]=O)C(CCCN)=NO)c[nH]1 + [c]1ccnnn1	401.2
C-H	C[CH]Oc1cc(N(C(=O)c2ccnnn2)C(CCCN)=NO)c[nH]1 + [H] (hydrogen atom)	404.8
C-H	CCOc1cc(N(C(=O)c2ccnnn2)C(C[CH]CN)=NO)c[nH]1 + [H] (hydrogen atom)	414.6
N-H	CCOc1cc(N(C(=O)c2ccnnn2)C(CCC[NH])=NO)c[nH]1 + [H] (hydrogen atom)	418.1
C-C	CCOc1cc(N([C]=NO)C(=O)c2ccnnn2)c[nH]1 + [CH2]CCN	428.2
C-H	[CH2]COc1cc(N(C(=O)c2ccnnn2)C(CCCN)=NO)c[nH]1 + [H] (hydrogen atom)	430.3
C-H	CCOc1cc(N(C(=O)c2c[c]nnn2)C(CCCN)=NO)c[nH]1 + [H] (hydrogen atom)	450.8
C-O	CC[O] + NCCCC(=NO)N(C(=O)c1ccnnn1)c1c[c][nH]c1	451.3
C-H	CCOc1cc(N(C(=O)c2[c]cnnn2)C(CCCN)=NO)c[nH]1 + [H] (hydrogen atom)	475.6
C-H	CCOc1cc(N(C(=O)c2ccnnn2)C(CCCN)=NO)[c][nH]1 + [H] (hydrogen atom)	492.1
C-H	CCOc1[c]c(N(C(=O)c2ccnnn2)C(CCCN)=NO)c[nH]1 + [H] (hydrogen atom)	507.6

**CC(=O)N(C)COc1ccccc1**

bond	radicals formed	bond dissociation enthalpy (kJ/mol)
C-O	[CH2]N(C)C(C)=O + [O]c1ccccc1 (phenoxy radical)	260.8
C-C	[CH3] (methyl radical) + CN([C]=O)COc1ccccc1	364.8
C-N	CC(=O)[N]COc1ccccc1 + [CH3] (methyl radical)	381.8
C-N	C[N]C(C)=O + [CH2]Oc1ccccc1	382.4
C-N	C[C]=O (acetyl radical) + C[N]COc1ccccc1	387.8
C-H	[CH2]N(COc1ccccc1)C(C)=O + [H] (hydrogen atom)	391.9
C-H	CC(=O)N(C)[CH]Oc1ccccc1 + [H] (hydrogen atom)	402.6
C-H	[CH2]C(=O)N(C)COc1ccccc1 + [H] (hydrogen atom)	413.8
C-O	CC(=O)N(C)C[O] + [c]1ccccc1 (phenyl radical)	427.1
C-H	CC(=O)N(C)COc1c[c]ccc1 + [H] (hydrogen atom)	470.9
C-H	CC(=O)N(C)COc1[c]cccc1 + [H] (hydrogen atom)	473.7
C-H	CC(=O)N(C)COc1cc[c]cc1 + [H] (hydrogen atom)	475.1

**NS(=O)(=O)c1ncc(C=O)cc1C(=O)O**

bond	radicals formed	bond dissociation enthalpy (kJ/mol)
C-S	N[S](=O)=O + O=Cc1cn[c]c(C(=O)O)c1	309.6
N-S	[NH2] (amino radical) + O=Cc1cnc([S](=O)=O)c(C(=O)O)c1	336.3
C-H	NS(=O)(=O)c1ncc([C]=O)cc1C(=O)O + [H] (hydrogen atom)	383.9
C-C	NS(=O)(=O)c1nc[c]cc1C(=O)O + [CH]=O (formyl radical)	409.9
C-C	NS(=O)(=O)c1[c]cc(C=O)cn1 + O=[C]O	433.7
C-H	NS(=O)(=O)c1n[c]c(C=O)cc1C(=O)O + [H] (hydrogen atom)	454.1
N-H	[NH]S(=O)(=O)c1ncc(C=O)cc1C(=O)O + [H] (hydrogen atom)	456.9
C-O	NS(=O)(=O)c1ncc(C=O)cc1[C]=O + [OH] (hydroxyl radical)	463.8
O-H	NS(=O)(=O)c1ncc(C=O)cc1C([O])=O + [H] (hydrogen atom)	471.6
C-H	NS(=O)(=O)c1ncc(C=O)[c]c1C(=O)O + [H] (hydrogen atom)	479.4

**N#CCCCC(Br)C#N**

bond	radicals formed	bond dissociation enthalpy (kJ/mol)
C-Br	N#C[CH]CCCC#N + [Br] (bromine atom)	240.6
C-C	[CH2]CCC#N + N#C[CH]Br	343.2
C-C	[CH2]C#N + [CH2]CC(Br)C#N	347.0
C-H	N#CCCC[C](Br)C#N + [H] (hydrogen atom)	374.0
C-C	[CH2]CC#N + [CH2]C(Br)C#N	375.2
C-H	N#C[CH]CCC(Br)C#N + [H] (hydrogen atom)	389.0
C-H	N#CCC[CH]C(Br)C#N + [H] (hydrogen atom)	408.1
C-H	N#CC[CH]CC(Br)C#N + [H] (hydrogen atom)	418.9
C-C	N#CCCC[CH]Br + [C]#N	472.2
C-C	[C]#N + [CH2]CCC(Br)C#N	502.7